**Bond lengths and angles, calculated (gas phase, atoms numbered as in the SMILES, hydrogens last)**

CO[C@@H]1CC[C@@H]1S:

bond   length (Å)
C1-O2  1.411
O2-C3  1.406
C3-C4  1.547
C4-C5  1.547
C5-C6  1.542
C6-S7  1.793
C6-C3  1.542

angle     value (degrees)
C1-O2-C3  111.9
O2-C3-C4  112.3
O2-C3-C6  109.5
C4-C3-C6  87.5
C3-C4-C5  88.6
C4-C5-C6  87.6
C5-C6-S7  122.1
C5-C6-C3  88.9
S7-C6-C3  120.2

CO[C@@H]1CC[C@H]1S:

bond   length (Å)
C1-O2  1.415
O2-C3  1.393
C3-C4  1.531
C4-C5  1.545
C5-C6  1.542
C6-S7  1.799
C6-C3  1.548

angle     value (degrees)
C1-O2-C3  112.2
O2-C3-C4  115.1
O2-C3-C6  119.5
C4-C3-C6  88.2
C3-C4-C5  88.3
C4-C5-C6  87.9
C5-C6-S7  120.6
C5-C6-C3  87.8
S7-C6-C3  121.8

CN(C)/C=N/C(=O)Cc1ccc(Cl)cc1:

bond      length (Å)
C1-N2     1.445
N2-C3     1.448
N2-C4     1.332
C4=N5     1.298
N5-C6     1.398
C6=O7     1.217
C6-C8     1.516
C8-C9     1.507
C9:C10    1.394
C10:C11   1.389
C11:C12   1.388
C12-Cl13  1.734
C12:C14   1.388
C14:C15   1.390
C15:C9    1.393

angle        value (degrees)
C1-N2-C3     117.0
C1-N2-C4     121.3
C3-N2-C4     121.7
N2-C4-N5     123.3
C4-N5-C6     113.6
N5-C6-O7     125.9
N5-C6-C8     112.5
O7-C6-C8     121.6
C6-C8-C9     109.8
C8-C9-C10    120.1
C8-C9-C15    121.2
C10-C9-C15   118.7
C9-C10-C11   121.0
C10-C11-C12  119.1

O=C(c1cccc2cn[nH]c12)[C@@H]1CCCCN1:

bond     length (Å)
O1=C2    1.223
C2-C3    1.475
C3:C4    1.389
C4:C5    1.406
C5:C6    1.382
C6:C7    1.401
C7:C8    1.424
C8:N9    1.318
N9:N10   1.352
N10:C11  1.351
C2-C12   1.514
C12-C13  1.541
C13-C14  1.524
C14-C15  1.524
C15-C16  1.525
C16-N17  1.457
C11:C3   1.410
N17-C12  1.450
C11:C7   1.408

angle      value (degrees)
O1-C2-C3   120.0
O1-C2-C12  119.8
C3-C2-C12  120.1
C2-C3-C4   124.6
C2-C3-C11  119.3
C4-C3-C11  116.1
C3-C4-C5   122.1
C4-C5-C6   121.1
C5-C6-C7   118.5
C6-C7-C8   136.2
C6-C7-C11  119.7
C8-C7-C11  104.1
C7-C8-N9   111.1
C8-N9-N10  106.1

O=C(O)[C@@H](O)C(=O)OCC(F)(F)F:

bond     length (Å)
O1=C2    1.195
C2-O3    1.332
C2-C4    1.543
C4-O5    1.404
C4-C6    1.516
C6=O7    1.204
C6-O8    1.330
O8-C9    1.423
C9-C10   1.512
C10-F11  1.334
C10-F12  1.331
C10-F13  1.333

angle       value (degrees)
O1-C2-O3    123.9
O1-C2-C4    122.7
O3-C2-C4    113.4
C2-C4-O5    110.9
C2-C4-C6    109.8
O5-C4-C6    109.1
C4-C6-O7    121.6
C4-C6-O8    112.3
O7-C6-O8    126.2
C6-O8-C9    116.4
O8-C9-C10   109.1
C9-C10-F11  109.3
C9-C10-F12  111.8
C9-C10-F13  111.6

O=C(CBr)Oc1ccccc1:

bond     length (Å)
O1=C2    1.197
C2-C3    1.503
C3-Br4   1.940
C2-O5    1.353
O5-C6    1.397
C6:C7    1.383
C7:C8    1.391
C8:C9    1.390
C9:C10   1.392
C10:C11  1.389
C11:C6   1.385

angle       value (degrees)
O1-C2-C3    124.8
O1-C2-O5    125.1
C3-C2-O5    110.1
C2-C3-Br4   108.6
C2-O5-C6    116.8
O5-C6-C7    118.1
O5-C6-C11   119.8
C7-C6-C11   122.0
C6-C7-C8    118.8
C7-C8-C9    120.2
C8-C9-C10   120.0
C9-C10-C11  120.3
C10-C11-C6  118.6